Calculated tautomers (gas phase, 298.15 K, from a machine-learned potential, ±0.5 kcal/mol)

tautomer A,tautomer B,ΔH (A to B) (kcal/mol),ΔG (A to B) (kcal/mol)
N=C(O)C(Br)CBr,NC(=O)C(Br)CBr,-12.3,-12.4
NC(O)=C(Br)CBr,NC(=O)C(Br)CBr,-18.4,-18.3
C#Cc1ccc2ccc(C(=C)O)cc2n1,C#Cc1ccc2ccc(C(C)=O)cc2n1,-12.4,-12.8
CC(C=C(O)O)OC(O)=CBr,CC(CC(=O)O)OC(=O)CBr,-46.7,-47.4
CC(CC(=O)O)OC(O)=CBr,CC(CC(=O)O)OC(=O)CBr,-22.7,-23.6
CC(C=C(O)O)OC(=O)CBr,CC(CC(=O)O)OC(=O)CBr,-18.8,-19.6
CCOC(O)=C(N)C(C)C,CCOC(=O)C(N)C(C)C,-26.1,-26.1
CCOC(O)C(=N)C(C)C,CCOC(=O)C(N)C(C)C,-19.0,-19.2
N=C(O)[SiH2]CCc1ccccc1,NC(=O)[SiH2]CCc1ccccc1,-10.6,-10.4
O=C1Cc2cccc(C3CC3)c2N1,Oc1cc2cccc(C3CC3)c2[nH]1,13.3,13.1
OC1=Nc2c(cccc2C2CC2)C1,Oc1cc2cccc(C3CC3)c2[nH]1,1.8,1.3